## Deprotonation enthalpies (computed, gas phase, 298.15 K, ±2 kJ/mol)

### c1ccc(CNCc2ccccc2)cc1

ion formed: atom, deprotonation enthalpy (kJ/mol)
c1ccc(C[N-]Cc2ccccc2)cc1: N, 1586

### C#CCCNOC(C)=O

C#CCCNOC([CH2-])=O: C, 1516
C#CCC[N-]OC(C)=O: N, 1529
[C-]#CCCNOC(C)=O: C, 1562

### C=C(C)CNOC(C)=O

C=C(C)CNOC([CH2-])=O: C, 1527
C=C(C)C[N-]OC(C)=O: N, 1545

### C=CCCNOC(C)=O

C=CCCNOC([CH2-])=O: C, 1522
C=CCC[N-]OC(C)=O: N, 1546

### C=CCNOC(C)=O

C=CCNOC([CH2-])=O: C, 1530
C=CC[N-]OC(C)=O: N, 1547

### CC#CCNOC(C)=O

[CH2-]C(=O)ONCC#CC: C, 1527
CC#CC[N-]OC(C)=O: N, 1545

### CC(=O)CCNOC(C)=O

CC(=O)[CH-]CNOC(C)=O: C, 1479
[CH2-]C(=O)ONCCC(C)=O: C, 1506
[CH2-]C(=O)CCNOC(C)=O: C, 1520
CC(=O)CC[N-]OC(C)=O: N, 1541

### CC(=O)OCNOC(C)=O

[CH2-]C(=O)ONCOC(C)=O: C, 1517
[CH2-]C(=O)OCNOC(C)=O: C, 1529